Calculated isomers of C9H8N4O (gas phase, 298.15 K, from a machine-learned potential, ±0.01 eV)

isomer: relative enthalpy (eV)
N#C[C@@H]1C[C@H]1C(=O)Nc1cccnn1: 0.000
N#C[C@@H]1C[C@@H]1C(=O)Nc1cccnn1: 0.104